Calculated bond strengths (isolated molecules, 298.15 K, from a machine-learned potential, ±0.6 kcal/mol)

C1=CC(C2CO2)C(c2ccncc2)CC1:

| bond | radicals formed | bond dissociation enthalpy (kcal/mol) |
| --- | --- | --- |
| C-C | [CH]1C=CCCC1c1ccncc1 + [CH]1CO1 | 81.1 |
| C-C | [CH]1CCC=CC1C1CO1 + [c]1ccncc1 | 102.8 |
| C-H | [C]1=CC(C2CO2)C(c2ccncc2)CC1 + [H] | 109.7 |
| C-H | [C]1=CCCC(c2ccncc2)C1C1CO1 + [H] | 110.3 |
| C-H | C1=C[C](C2CO2)C(c2ccncc2)CC1 + [H] | 82.2 |
| C-H | C1=CC([C]2CO2)C(c2ccncc2)CC1 + [H] | 103.0 |
| C-H | [CH]1OC1C1C=CCCC1c1ccncc1 + [H] | 104.3 |
| C-H | C1=CC(C2CO2)[C](c2ccncc2)CC1 + [H] | 89.4 |
| C-H | [c]1cnccc1C1CCC=CC1C1CO1 + [H] | 113.2 |
| C-H | [c]1cc(C2CCC=CC2C2CO2)ccn1 + [H] | 107.4 |
| C-H | [CH]1CC=CC(C2CO2)C1c1ccncc1 + [H] | 100.0 |
| C-H | [CH]1C=CC(C2CO2)C(c2ccncc2)C1 + [H] | 84.1 |

C1=CC(Cc2ccccc2)CCC1:

| bond | radicals formed | bond dissociation enthalpy (kcal/mol) |
| --- | --- | --- |
| C-C | [CH]1C=CCCC1 + [CH2]c1ccccc1 | 61.9 |
| C-C | [CH2]C1C=CCCC1 + [c]1ccccc1 | 103.8 |
| C-H | [C]1=CC(Cc2ccccc2)CCC1 + [H] | 109.1 |
| C-H | [C]1=CCCCC1Cc1ccccc1 + [H] | 109.4 |
| C-H | C1=C[C](Cc2ccccc2)CCC1 + [H] | 82.2 |
| C-H | [CH](c1ccccc1)C1C=CCCC1 + [H] | 88.8 |
| C-H | [c]1ccccc1CC1C=CCCC1 + [H] | 112.3 |
| C-H | [c]1cccc(CC2C=CCCC2)c1 + [H] | 112.4 |
| C-H | [c]1ccc(CC2C=CCCC2)cc1 + [H] | 112.8 |
| C-H | [CH]1CCC=CC1Cc1ccccc1 + [H] | 99.2 |
| C-H | [CH]1CC=CC(Cc2ccccc2)C1 + [H] | 98.7 |
| C-H | [CH]1C=CC(Cc2ccccc2)CC1 + [H] | 83.9 |

C1=CC(c2ccccc2)CCC1:

| bond | radicals formed | bond dissociation enthalpy (kcal/mol) |
| --- | --- | --- |
| C-C | [CH]1C=CCCC1 + [c]1ccccc1 | 86.8 |
| C-H | [C]1=CC(c2ccccc2)CCC1 + [H] | 109.1 |
| C-H | [C]1=CCCCC1c1ccccc1 + [H] | 109.8 |
| C-H | C1=C[C](c2ccccc2)CCC1 + [H] | 77.4 |
| C-H | [c]1ccccc1C1C=CCCC1 + [H] | 112.5 |
| C-H | [c]1cccc(C2C=CCCC2)c1 + [H] | 112.3 |
| C-H | [c]1ccc(C2C=CCCC2)cc1 + [H] | 112.8 |
| C-H | [CH]1CCC=CC1c1ccccc1 + [H] | 99.4 |
| C-H | [CH]1CC=CC(c2ccccc2)C1 + [H] | 98.8 |
| C-H | [CH]1C=CC(c2ccccc2)CC1 + [H] | 83.9 |

C1=CC(c2cccs2)C(c2ccccc2)CC1:

| bond | radicals formed | bond dissociation enthalpy (kcal/mol) |
| --- | --- | --- |
| C-C | [CH]1C=CCCC1c1ccccc1 + [c]1cccs1 | 92.7 |
| C-C | [CH]1CCC=CC1c1cccs1 + [c]1ccccc1 | 102.8 |
| C-H | [C]1=CC(c2cccs2)C(c2ccccc2)CC1 + [H] | 109.1 |
| C-H | [C]1=CCCC(c2ccccc2)C1c1cccs1 + [H] | 109.6 |
| C-H | C1=C[C](c2cccs2)C(c2ccccc2)CC1 + [H] | 74.0 |
| C-H | [c]1ccsc1C1C=CCCC1c1ccccc1 + [H] | 115.4 |
| C-H | [c]1csc(C2C=CCCC2c2ccccc2)c1 + [H] | 114.8 |
| C-H | [c]1ccc(C2C=CCCC2c2ccccc2)s1 + [H] | 117.0 |
| C-H | C1=CC(c2cccs2)[C](c2ccccc2)CC1 + [H] | 88.7 |
| C-H | [c]1ccccc1C1CCC=CC1c1cccs1 + [H] | 111.9 |
| C-H | [c]1cccc(C2CCC=CC2c2cccs2)c1 + [H] | 112.0 |
| C-H | [c]1ccc(C2CCC=CC2c2cccs2)cc1 + [H] | 112.4 |
| C-H | [CH]1CC=CC(c2cccs2)C1c1ccccc1 + [H] | 98.4 |
| C-H | [CH]1C=CC(c2cccs2)C(c2ccccc2)C1 + [H] | 83.5 |

C1=CC(c2ccncc2)CCC1:

| bond | radicals formed | bond dissociation enthalpy (kcal/mol) |
| --- | --- | --- |
| C-C | [CH]1C=CCCC1 + [c]1ccncc1 | 86.9 |
| C-H | [C]1=CC(c2ccncc2)CCC1 + [H] | 109.3 |
| C-H | [C]1=CCCCC1c1ccncc1 + [H] | 110.0 |
| C-H | C1=C[C](c2ccncc2)CCC1 + [H] | 77.2 |
| C-H | [c]1cnccc1C1C=CCCC1 + [H] | 113.1 |
| C-H | [c]1cc(C2C=CCCC2)ccn1 + [H] | 107.1 |
| C-H | [CH]1CCC=CC1c1ccncc1 + [H] | 99.4 |
| C-H | [CH]1CC=CC(c2ccncc2)C1 + [H] | 98.8 |
| C-H | [CH]1C=CC(c2ccncc2)CC1 + [H] | 84.0 |

C1=CCC(C2CC2)CC1:

| bond | radicals formed | bond dissociation enthalpy (kcal/mol) |
| --- | --- | --- |
| C-C | [CH]1CC=CCC1 + [CH]1CC1 | 98.2 |
| C-H | [C]1=CCC(C2CC2)CC1 + [H] | 109.5 |
| C-H | [C]1=CCCC(C2CC2)C1 + [H] | 109.2 |
| C-H | [CH]1C=CCCC1C1CC1 + [H] | 85.1 |
| C-H | C1=CC[C](C2CC2)CC1 + [H] | 96.1 |
| C-H | C1=CCC([C]2CC2)CC1 + [H] | 106.5 |
| C-H | [CH]1CC1C1CC=CCC1 + [H] | 108.8 |
| C-H | [CH]1CC=CCC1C1CC1 + [H] | 99.1 |
| C-H | [CH]1C=CCC(C2CC2)C1 + [H] | 83.8 |